Isomers, computed (isolated molecules, 298.15 K, from a machine-learned potential, ±0.3 kcal/mol):

C5H9NO:

isomer,ΔH relative to the lowest isomer listed (kcal/mol)
C1C[C@H]([C@@H]2CO2)N1,49.9
CON1C=CCC1,55.4
C=CCNC(C)=O,0.0
C=C[C@H]1C[N@]1CO,41.6

C12H15ClO3:

isomer,ΔH relative to the lowest isomer listed (kcal/mol)
CC(=O)C[C@H](O)[C@@H](O)Cc1ccc(Cl)cc1,0.0
CC(=O)C[C@H](O)[C@H](O)Cc1ccc(Cl)cc1,0.1

C11H8N6O2:

isomer,ΔH relative to the lowest isomer listed (kcal/mol)
O/N=C\c1cc(Oc2nn[nH]n2)cc2ncccc12,2.4
O/N=C/c1cc(Oc2nn[nH]n2)cc2ncccc12,0.0